# Effects of one substituent, computed (gas phase, 298.15 K, ±0.02 eV)

## Bond dissociation enthalpy

substituent: molecule, product, bond dissociation enthalpy (eV)
ethyl: CCc1cccc(C(=O)CC(C)C)c1, CCc1[c]ccc(C(=O)CC(C)C)c1 + [H], 4.884
mercapto: CC(C)CC(=O)c1cccc(S)c1, CC(C)CC(=O)c1cc[c]c(S)c1 + [H], 4.910
methoxy: COc1cccc(C(=O)CC(C)C)c1, COc1[c]ccc(C(=O)CC(C)C)c1 + [H], 4.920
carboxy: CC(C)CC(=O)c1cccc(C(=O)O)c1, CC(C)CC(=O)c1cc[c]c(C(=O)O)c1 + [H], 4.944
hydroxy: CC(C)CC(=O)c1cccc(O)c1, CC(C)CC(=O)c1cc[c]c(O)c1 + [H], 4.946

carboxy: O=C(O)C[SiH3], O=C(O)C[SiH2] + [H], 4.000
fluoromethyl: FCC[SiH3], FCC[SiH2] + [H], 4.012
carboxymethyl: O=C(O)CC[SiH3], O=C(O)CC[SiH2] + [H], 4.021
ethynyl: C#CC[SiH3], C#CC[SiH2] + [H], 4.022
difluoromethyl: FC(F)C[SiH3], FC(F)C[SiH2] + [H], 4.024

## Proton affinity

substituent: molecule, product, proton affinity (eV)
fluoro: NC(C=O)C(=O)NCF, NC(C=O)C(=[OH+])NCF, 8.933
bromo: NC(C=O)C(=O)NCBr, NC(C=O)C(=[OH+])NCBr, 8.982
methyl: CCNC(=O)C(N)C=O, CCNC(=[OH+])C(N)C=O, 9.356
tert-butyl: CC(C)(C)CNC(=O)C(N)C=O, CC(C)(C)CNC(=[OH+])C(N)C=O, 9.429
acetamido: CC(=O)NCNC(=O)C(N)C=O, CC(=O)NCNC(=[OH+])C(N)C=O, 9.603